Tautomers (computed, isolated molecules, 298.15 K, ±0.3 kcal/mol)

| tautomer A | tautomer B | ΔH (A to B) (kcal/mol) | ΔG (A to B) (kcal/mol) | B at equilibrium (%) |
| --- | --- | --- | --- | --- |
| C=CCC(C)C(=O)O | C=CCC(C)=C(O)O | 23.9 | 23.9 | <1 |
| CC(=O)NC1NCCO1 | CC(O)=NC1NCCO1 | 9.2 | 9.9 | <1 |
| CC(=O)NC1NCCO1 | C=C(O)NC1NCCO1 | 22.3 | 23.4 | <1 |
| O=CC1CCCCCC1 | OC=C1CCCCCC1 | 5.9 | 6.2 | <1 |
| CC(CC#N)=NO | CC(CC#N)N=O | 17.0 | 16.9 | <1 |
| O=C(O)CC(=O)S | O=C(S)C=C(O)O | 5.0 | 5.9 | <1 |
| O=C(O)CC(=O)S | OC(=S)C=C(O)O | 7.6 | 9.0 | <1 |
| O=C(O)CC(=O)S | O=C(O)CC(O)=S | 3.6 | 3.5 | <1 |
| O=C(O)CC(=O)S | O=C(O)C=C(O)S | 2.2 | 2.8 | <1 |
| NC(=O)CC(N)=S | N=C(S)CC(N)=O | 10.4 | 10.2 | <1 |
| NC(=O)CC(N)=S | N=C(O)CC(=N)S | 23.8 | 23.7 | <1 |
| NC(=O)CC(N)=S | N=C(S)C=C(N)O | 17.1 | 17.6 | <1 |
| NC(=O)CC(N)=S | N=C(O)CC(N)=S | 14.0 | 14.5 | <1 |
| CC(Br)C=O | CC(Br)=CO | 5.2 | 5.6 | <1 |
| CC(C)NC(=S)NBr | CC(C)NC(S)=NBr | 6.7 | 6.3 | <1 |
| CC(C)NC(=S)NBr | CC(C)N=C(S)NBr | 13.3 | 12.9 | <1 |